# Bond lengths and angles, calculated (isolated molecules, atoms numbered as in the SMILES, hydrogens last)

## CC(C)C#C[C@@]1(Cc2cnn[nH]2)CC[C@@H](CN)[C@H]2CCC[C@H]21

bond: length (Å)
- C1-C2: 1.529
- C2-C3: 1.529
- C2-C4: 1.469
- C4#C5: 1.210
- C5-C6: 1.473
- C6-C7: 1.549
- C7-C8: 1.490
- C8:C9: 1.373
- C9:N10: 1.362
- N10:N11: 1.301
- N11:N12: 1.342
- C6-C13: 1.537
- C13-C14: 1.520
- C14-C15: 1.524
- C15-C16: 1.522
- C16-N17: 1.463
- C15-C18: 1.529
- C18-C19: 1.533
- C19-C20: 1.539
- C20-C21: 1.549
- C21-C22: 1.538
- C22-C6: 1.552
- N12:C8: 1.352
- C22-C18: 1.540

angle: value (degrees)
- C1-C2-C3: 111.1
- C1-C2-C4: 110.3
- C3-C2-C4: 110.6
- C2-C4-C5: 176.4
- C4-C5-C6: 178.0
- C5-C6-C7: 108.8
- C5-C6-C13: 109.5
- C5-C6-C22: 111.8
- C7-C6-C13: 109.5
- C7-C6-C22: 107.5
- C13-C6-C22: 109.7
- C6-C7-C8: 115.2
- C7-C8-C9: 132.3
- C7-C8-N12: 124.8

## CC(C)C#C[C@@H]1C[C@]1(C)C(=O)c1ccc(/C=N/O)cc1

bond: length (Å)
- C1-C2: 1.530
- C2-C3: 1.529
- C2-C4: 1.466
- C4#C5: 1.209
- C5-C6: 1.439
- C6-C7: 1.514
- C7-C8: 1.490
- C8-C9: 1.510
- C8-C10: 1.509
- C10=O11: 1.215
- C10-C12: 1.494
- C12:C13: 1.394
- C13:C14: 1.387
- C14:C15: 1.397
- C15-C16: 1.463
- C16=N17: 1.277
- N17-O18: 1.396
- C15:C19: 1.398
- C19:C20: 1.385
- C8-C6: 1.525
- C20:C12: 1.399

angle: value (degrees)
- C1-C2-C3: 111.0
- C1-C2-C4: 110.1
- C3-C2-C4: 110.5
- C2-C4-C5: 176.2
- C4-C5-C6: 174.4
- C5-C6-C7: 119.6
- C5-C6-C8: 118.4
- C7-C6-C8: 58.7
- C6-C7-C8: 61.0
- C7-C8-C9: 118.9
- C7-C8-C10: 116.0
- C7-C8-C6: 60.3
- C9-C8-C10: 115.6
- C9-C8-C6: 118.8